Reaction energies, calculated (gas phase, 298.15 K, ±0.6 kcal/mol)

| reaction | type | ΔH (kcal/mol) | ΔG (kcal/mol) |
| --- | --- | --- | --- |
| CC(C)COC(=O)CS ⇌ O=C(CS)OCC1CC1 + [H][H] (hydrogen) | reverse of the opening of the three-membered ring with hydrogen | 38.1 | 30.1 |
| O=C(CS)OCC1(Cl)CC1 + Cl (hydrogen chloride) ⇌ O=C(CS)OCC1CC1 + ClCl (chlorine) | reverse of the chlorination of a saturated carbon | 29.0 | 28.1 |
| CCS + O=COCC1CC1 ⇌ O=C(CS)OCC1CC1 + C (methane) | reverse of the exchange of groups with methane | -7.3 | -5.3 |
| O=C(O)CS + OCC1CC1 (hydroxymethylcyclopropane) ⇌ O=C(CS)OCC1CC1 + O (water) | reverse of the hydrolysis of the C(=O)-O bond | -4.6 | -2.9 |
| CC1CC1 (methylcyclopropane) + COC(=O)CS ⇌ O=C(CS)OCC1CC1 + C (methane) | reverse of the exchange of groups with methane | -5.7 | -3.5 |
| CCCCOC(=O)CS ⇌ O=C(CS)OCC1CC1 + [H][H] (hydrogen) | reverse of the opening of the three-membered ring with hydrogen | 36.3 | 28.4 |
| O=C(OCC1CC1)C(S)Cl + Cl (hydrogen chloride) ⇌ O=C(CS)OCC1CC1 + ClCl (chlorine) | reverse of the chlorination of a saturated carbon | 25.5 | 24.4 |
| O=C(NCF)NC(F)Cl + Cl (hydrogen chloride) ⇌ O=C(NCF)NCF + ClCl (chlorine) | reverse of the chlorination of a saturated carbon | 28.6 | 28.6 |
| NCF + O=C(O)NCF ⇌ O=C(NCF)NCF + O (water) | reverse of the hydrolysis of the C(=O)-N bond | 0.4 | 1.8 |
| COCC1CN1CC(N)=O ⇌ COCC1CN1CC#N + O (water) | reverse of the addition of water to the C≡N bond | 22.2 | 10.3 |
| CC#N (acetonitrile) + COCC1CN1C ⇌ COCC1CN1CC#N + C (methane) | reverse of the exchange of groups with methane | -1.1 | 0.0 |
| CC1CN1CC#N + COC (dimethyl ether) ⇌ COCC1CN1CC#N + C (methane) | reverse of the exchange of groups with methane | -4.7 | -3.3 |
| COC(Cl)C1CN1CC#N + Cl (hydrogen chloride) ⇌ COCC1CN1CC#N + ClCl (chlorine) | reverse of the chlorination of a saturated carbon | 34.0 | 33.3 |
| N#CCN1CC1COCCl + Cl (hydrogen chloride) ⇌ COCC1CN1CC#N + ClCl (chlorine) | reverse of the chlorination of a saturated carbon | 32.2 | 31.4 |